## Computed bond strengths (isolated molecules, 298.15 K, ±3 kJ/mol)

### O=CC(C=CC(F)(F)F)c1ccc(Cl)cc1

| bond | radicals formed | bond dissociation enthalpy (kJ/mol) |
| --- | --- | --- |
| C-F | O=CC(C=C[C](F)F)c1ccc(Cl)cc1 + [F] | 489 |
| C-H | O=CC(C=CC(F)(F)F)c1c[c]c(Cl)cc1 + [H] | 480 |
| C-H | O=CC(C=[C]C(F)(F)F)c1ccc(Cl)cc1 + [H] | 477 |
| C-H | O=CC(C=CC(F)(F)F)c1[c]cc(Cl)cc1 + [H] | 474 |
| C-H | O=CC([C]=CC(F)(F)F)c1ccc(Cl)cc1 + [H] | 462 |
| C-C | [CH]=CC(C=O)c1ccc(Cl)cc1 + F[C](F)F | 460 |
| C-Cl | O=CC(C=CC(F)(F)F)c1cc[c]cc1 + [Cl] | 405 |
| C-H | O=[C]C(C=CC(F)(F)F)c1ccc(Cl)cc1 + [H] | 377 |
| C-C | O=C[CH]c1ccc(Cl)cc1 + [CH]=CC(F)(F)F | 350 |
| C-C | O=C[CH]C=CC(F)(F)F + Clc1cc[c]cc1 | 348 |
| C-H | O=C[C](C=CC(F)(F)F)c1ccc(Cl)cc1 + [H] | 320 |
| C-C | [CH]=O + FC(F)(F)C=C[CH]c1ccc(Cl)cc1 | 249 |

### O=CC(C=CC1CC1)OC(F)(F)F

| bond | radicals formed | bond dissociation enthalpy (kJ/mol) |
| --- | --- | --- |
| C-F | O=CC(C=CC1CC1)O[C](F)F + [F] | 538 |
| C-C | [CH]=CC(C=O)OC(F)(F)F + [CH]1CC1 | 471 |
| C-H | O=CC([C]=CC1CC1)OC(F)(F)F + [H] | 468 |
| C-H | O=CC(C=CC1[CH]C1)OC(F)(F)F + [H] | 456 |
| C-H | O=CC(C=[C]C1CC1)OC(F)(F)F + [H] | 455 |
| C-O | [O]C(C=O)C=CC1CC1 + F[C](F)F | 431 |
| C-H | O=CC(C=C[C]1CC1)OC(F)(F)F + [H] | 401 |
| C-C | O=C[CH]OC(F)(F)F + [CH]=CC1CC1 | 381 |
| C-H | O=[C]C(C=CC1CC1)OC(F)(F)F + [H] | 378 |
| C-H | O=C[C](C=CC1CC1)OC(F)(F)F + [H] | 320 |
| C-O | O=C[CH]C=CC1CC1 + [O]C(F)(F)F | 314 |
| C-C | [CH]=O + FC(F)(F)O[CH]C=CC1CC1 | 274 |

### O=CC(C=CC1CCC1)Cc1ccccc1

| bond | radicals formed | bond dissociation enthalpy (kJ/mol) |
| --- | --- | --- |
| C-H | O=CC(C=CC1CCC1)Cc1cc[c]cc1 + [H] | 472 |
| C-H | O=CC(C=CC1CCC1)Cc1c[c]ccc1 + [H] | 471 |
| C-H | O=CC(C=CC1CCC1)Cc1[c]cccc1 + [H] | 470 |
| C-H | O=CC([C]=CC1CCC1)Cc1ccccc1 + [H] | 453 |
| C-H | O=CC(C=[C]C1CCC1)Cc1ccccc1 + [H] | 450 |
| C-C | [CH2]C(C=O)C=CC1CCC1 + [c]1ccccc1 | 436 |
| C-C | [CH]=CC(C=O)Cc1ccccc1 + [CH]1CCC1 | 433 |
| C-H | O=CC(C=CC1[CH]CC1)Cc1ccccc1 + [H] | 422 |
| C-H | O=CC(C=CC1C[CH]C1)Cc1ccccc1 + [H] | 420 |
| C-C | O=C[CH]Cc1ccccc1 + [CH]=CC1CCC1 | 383 |
| C-H | O=[C]C(C=CC1CCC1)Cc1ccccc1 + [H] | 374 |
| C-H | O=CC([CH]c1ccccc1)C=CC1CCC1 + [H] | 374 |
| C-H | O=CC(C=C[C]1CCC1)Cc1ccccc1 + [H] | 354 |
| C-H | O=C[C](C=CC1CCC1)Cc1ccccc1 + [H] | 334 |
| C-C | [CH]=O + [CH](C=CC1CCC1)Cc1ccccc1 | 289 |
| C-C | O=C[CH]C=CC1CCC1 + [CH2]c1ccccc1 | 238 |